## Calculated geometry (isolated molecules, Å, at the energy minimum)

21
C6H9NO4S
H 1.157 0.417 -2.003
C -2.546 1.088 0.263
H 2.679 -0.396 -1.518
C 1.718 -0.017 -1.178
H -3.112 -2.165 0.355
C 0.942 -1.108 -0.495
S 2.038 1.370 -0.033
C -2.393 -1.461 -0.046
H 3.290 1.208 1.926
H -2.977 1.969 -0.204
O 1.417 -1.983 0.167
O -0.383 -0.898 -0.708
H 2.494 -0.354 1.561
H 3.962 0.145 0.661
H -1.465 1.191 0.358
C 3.051 0.485 1.151
N -1.198 -1.896 -0.095
H -2.951 0.969 1.270
C -2.893 -0.122 -0.543
O 0.755 1.671 0.645
O -3.586 -0.114 -1.535
SMILES: CC(=O)/C=N\OC(=O)C[S@](C)=O

22
C8H9ClN2O2
O 1.733 0.747 2.960
N -1.852 -1.823 -1.641
O 3.003 2.220 1.853
C 0.997 1.233 -1.721
H -0.579 0.020 -2.544
H 2.477 2.329 -0.597
H 0.132 -0.447 1.645
Cl -0.910 -2.757 0.739
C -1.506 -1.289 -0.379
C 0.353 0.034 0.704
H -2.361 -0.184 1.066
H -2.726 -2.326 -1.594
C 2.123 1.398 1.845
H -3.343 -1.350 0.454
C -0.341 -0.325 -0.449
C 1.687 1.593 -0.575
H -1.135 -2.453 -1.972
H 2.295 1.081 3.669
C 1.359 0.992 0.640
N -2.625 -0.675 0.225
H 1.240 1.695 -2.667
C -0.021 0.284 -1.659
SMILES: NC(N)(Cl)c1cccc(C(=O)O)c1

21
C5H11NO3S
H 1.548 0.371 -3.014
O -2.029 0.961 -0.544
H -1.622 0.491 -1.287
H -1.045 1.113 1.957
H -1.113 -0.626 2.264
O 2.474 0.825 0.903
C -2.128 0.008 0.483
H 1.793 -1.395 0.482
H -3.062 0.167 1.025
S 0.662 -1.234 -1.583
C 1.523 0.290 -1.931
C 1.303 0.930 1.213
O -0.754 -1.003 -1.995
C -0.992 0.134 1.485
H -2.154 -1.001 0.065
C 0.748 -1.187 0.248
N 0.336 0.025 0.895
H 0.954 1.113 -1.502
H 2.525 0.255 -1.510
H 0.913 1.782 1.783
H 0.119 -2.018 0.564
SMILES: C[S@](=O)CN(C=O)CCO

30
C8H17N3O2
N 1.070 0.310 1.837
H 1.975 0.519 2.234
H 0.754 -1.205 3.224
C 2.283 -0.238 -0.268
H -1.376 0.450 -3.387
O 2.171 -0.455 -1.576
H -0.077 -1.809 -0.396
H 1.277 -0.113 -1.863
H -2.351 0.535 -1.907
C -0.683 -1.343 1.625
H -1.943 -0.945 3.180
H -1.476 -0.953 -2.328
C -0.101 2.049 -1.898
H 0.833 2.423 -1.489
H -0.942 1.032 0.290
N -1.707 -0.532 2.287
H 1.429 -1.790 1.696
C 0.724 -1.078 2.142
H -0.931 -2.392 1.792
H -1.746 -1.242 -0.219
H -0.931 2.613 -1.454
C -1.431 0.132 -2.348
C -0.257 0.329 -0.204
H -0.090 2.228 -2.971
C 1.139 0.555 0.406
C -0.723 -1.088 0.116
H -1.313 0.379 2.493
H 1.414 1.604 0.279
O 3.246 -0.589 0.362
N -0.239 0.613 -1.655
SMILES: CN(C)[C@H]1C[C@H](N)CN[C@H]1C(=O)O